One bond to hydrogen stretched or pressed: calculated positions (bohr) and forces (hartree/bohr, ±0.00018); atoms in the order of the SMILES, hydrogens last

molecule,bond,relaxed length (bohr),length (bohr),"force on H, away from its neighbour (hartree/bohr)",energy above the relaxed shape (hartree)
NC[C@H]1C=C([N+](=O)[O-])C1,C4–H15,2.036,2.442,-0.0842,0.0209

NC[C@H]1C=C([N+](=O)[O-])C1:

atom x y z Fx Fy Fz
N1 -1.699 0.337 4.683 0.0001 0.0004 0.0006
C2 -0.071 1.488 2.776 -0.0003 -0.0005 0.0002
C3 0.855 -0.523 0.964 -0.0002 0.0001 0.0032
C4 -1.159 -1.689 -0.712 -0.0646 -0.0421 0.0155
C5 -0.034 -0.802 -2.788 -0.0026 -0.0014 -0.0040
N6 -0.683 -0.999 -5.424 -0.0001 -0.0001 0.0006
O7 -2.601 -2.163 -5.976 0.0001 0.0000 -0.0003
O8 0.753 0.030 -6.921 0.0001 0.0000 0.0000
C9 2.140 0.483 -1.511 -0.0014 -0.0009 0.0005
H10 -0.666 -0.745 5.873 -0.0001 0.0000 0.0000
H11 -2.539 1.678 5.754 0.0003 -0.0002 -0.0003
H12 1.562 2.494 3.558 0.0002 0.0000 0.0000
H13 -1.192 2.860 1.722 -0.0001 0.0001 -0.0002
H14 2.002 -1.925 1.952 -0.0001 0.0000 0.0000
H15 -3.178 -2.989 -0.267 0.0694 0.0449 -0.0161
H16 3.998 -0.288 -1.923 -0.0002 -0.0003 0.0001
H17 2.177 2.533 -1.683 -0.0004 -0.0001 0.0002